**Heats of reaction (computed, gas phase, 298.15 K, ±0.02 eV)**

reaction: ΔH (eV)
NCC=CC(F)(F)F + C = C=CCN + CC(F)(F)F: 0.043
NCC=CC(F)(F)F + O = NCCC(O)C(F)(F)F: -0.570